Computed vibrations of C/N=C(\CBr)c1ccc([N+](=O)[O-])cc1, C9H9BrN2O2 (isolated molecules, harmonic)

Harmonic vibrations (cm^-1): 28, 45, 62, 68, 100, 123, 148, 200, 257, 289, 310, 356, 416, 426, 485, 497, 533, 552, 639, 663, 693, 726, 764, 782, 852, 868, 884, 898, 987, 995, 1008, 1034, 1088, 1102, 1124, 1133, 1144, 1168, 1201, 1240, 1325, 1336, 1347, 1386, 1432, 1436, 1484, 1507, 1523, 1535, 1584, 1648, 1650, 1682, 3017, 3085, 3123, 3141, 3189, 3203, 3219, 3237, 3237
Zero-point energy: 449.9 kJ/mol
Entropy at 298.15 K (vibrations below 60 cm^-1 counted as 60): 493.2 J/(mol K)
Rotational constants (GHz): 1.096, 0.227, 0.193